Computed bond lengths and angles (gas phase, atoms numbered as in the SMILES, hydrogens last)

**CC(=O)NCC[C@@H](Br)C#N**

bond: length (Å)
C1-C2: 1.503
C2=O3: 1.221
C2-N4: 1.362
N4-C5: 1.445
C5-C6: 1.529
C6-C7: 1.527
C7-Br8: 1.955
C7-C9: 1.459
C9#N10: 1.157
C1-H11: 1.090
C1-H12: 1.085
C1-H13: 1.088
N4-H14: 1.003
C5-H15: 1.089
C5-H16: 1.088
C6-H17: 1.090
C6-H18: 1.091
C7-H19: 1.087

angle: value (degrees)
C1-C2-O3: 122.8
C1-C2-N4: 115.7
O3-C2-N4: 121.5
C2-N4-C5: 121.0
N4-C5-C6: 115.0
C5-C6-C7: 113.4
C6-C7-Br8: 109.8
C6-C7-C9: 112.7
Br8-C7-C9: 107.2
C7-C9-N10: 178.1

**CC(=O)NCC[C@@H](Br)[C@H]1CO1**

bond: length (Å)
C1-C2: 1.508
C2=O3: 1.220
C2-N4: 1.357
N4-C5: 1.449
C5-C6: 1.524
C6-C7: 1.514
C7-Br8: 1.965
C7-C9: 1.494
C9-C10: 1.464
C10-O11: 1.430
O11-C9: 1.420
C1-H12: 1.088
C1-H13: 1.088
C1-H14: 1.087
N4-H15: 1.003
C5-H16: 1.089
C5-H17: 1.087
C6-H18: 1.092
C6-H19: 1.092
C7-H20: 1.087
C9-H21: 1.085
C10-H22: 1.083
C10-H23: 1.082

angle: value (degrees)
C1-C2-O3: 122.2
C1-C2-N4: 116.0
O3-C2-N4: 121.8
C2-N4-C5: 121.3
N4-C5-C6: 113.1
C5-C6-C7: 114.5
C6-C7-Br8: 110.9
C6-C7-C9: 112.2
Br8-C7-C9: 108.3
C7-C9-C10: 119.6
C7-C9-O11: 116.4
C10-C9-O11: 59.5
C9-C10-O11: 58.8
C10-O11-C9: 61.8